Calculated conformers (gas phase, atoms numbered as in the SMILES, hydrogens last, ±0.1 kcal/mol):

**ClC[SiH2]C1CC1**

conformer: shape | relative energy (kcal/mol)
1: Cl1-C2-Si3-C4 -61°; C2-Si3-C4-C5 -153° | 0.00
2: Cl1-C2-Si3-C4 -179°; C2-Si3-C4-C5 152° | 0.44
3: Cl1-C2-Si3-C4 -64°; C2-Si3-C4-C5 57° | 0.83
4: Cl1-C2-Si3-C4 75°; C2-Si3-C4-C5 44° | 0.97
5: Cl1-C2-Si3-C4 180°; C2-Si3-C4-C5 -35° | 1.28

**ClC[SiH2]C1CCC1**

1: Cl1-C2-Si3-C4 61°; C2-Si3-C4-C5 168° | 0.00
2: Cl1-C2-Si3-C4 -178°; C2-Si3-C4-C5 171° | 0.69
3: Cl1-C2-Si3-C4 75°; C2-Si3-C4-C5 -49° | 0.75
4: Cl1-C2-Si3-C4 179°; C2-Si3-C4-C5 -53° | 0.98

**ClC[SiH2]Cc1ccccc1**

1: Cl1-C2-Si3-C4 60°; C2-Si3-C4-C5 56°; Si3-C4-C5-C6 83° | 0.00
2: Cl1-C2-Si3-C4 59°; C2-Si3-C4-C5 179°; Si3-C4-C5-C6 88° | 1.39
3: Cl1-C2-Si3-C4 178°; C2-Si3-C4-C5 53°; Si3-C4-C5-C6 -96° | 1.40
4: Cl1-C2-Si3-C4 -180°; C2-Si3-C4-C5 180°; Si3-C4-C5-C6 89° | 2.11
5: Cl1-C2-Si3-C4 -74°; C2-Si3-C4-C5 58°; Si3-C4-C5-C6 -102° | 2.60

**ClC[SiH2]c1ccccc1**

1: Cl1-C2-Si3-C4 -65°; C2-Si3-C4-C5 78° | 0.00
2: Cl1-C2-Si3-C4 -179°; C2-Si3-C4-C5 -89° | 0.12